**Computed conformers of O/N=C/c1ccns1 (gas phase, atoms numbered as in the SMILES, hydrogens last, ±0.1 kcal/mol)**

conformer	shape	relative energy (kcal/mol)
1	H9-O1-N2-C3 180°; N2-C3-C4-C5 180°	0.00
2	H9-O1-N2-C3 -180°; N2-C3-C4-C5 1°	1.02